Enthalpies of isomers (calculated, gas phase, 298.15 K):

**C5H12O2S (±0.016 eV)**

| isomer | ΔH relative to the lowest isomer listed (eV) |
| --- | --- |
| COCCOCSC | 1.171 |
| C[S@@](=O)CCCCO | 0.724 |
| CCCOC[S@@](C)=O | 1.224 |
| CSCCCCOO | 2.815 |
| CCC[C@@H](O)[C@H](O)S | 0.000 |

**C13H13NO (±0.011 eV)**

| isomer | ΔH relative to the lowest isomer listed (eV) |
| --- | --- |
| C=C(C#N)CO/C=C\c1ccc(C)cc1 | 0.000 |
| C=C(C#N)CO/C=C/c1ccc(C)cc1 | 0.017 |

**C5H9Cl2N (±0.008 eV)**

| isomer | ΔH relative to the lowest isomer listed (eV) |
| --- | --- |
| Cl[C@@H]1CCC[C@H](Cl)N1 | 0.000 |
| Cl[C@@H]1CCC[C@@H](Cl)N1 | 0.008 |

**C6H6O2 (±0.008 eV)**

| isomer | ΔH relative to the lowest isomer listed (eV) |
| --- | --- |
| C#C/C(O)=C/C(C)=O | 0.000 |
| C#C/C(O)=C\C(C)=O | 0.428 |